Geometry (calculated, isolated molecules, Å, at the energy minimum):

31
C9H14BrNO4S2
C 1.4976 0.4038 -1.7676
H -0.1269 -1.3783 1.9866
C 0.6263 -0.2569 -0.8048
O -0.7971 0.7395 3.0642
O 0.7333 -0.6726 -2.1964
H 4.5102 -0.1734 -2.9463
C -1.0302 -1.7828 1.5523
H -2.5896 1.9729 1.3264
H 1.0826 -0.9572 -0.1151
C -2.4051 -1.8059 -0.5865
C 3.5482 1.1877 -0.8570
H -3.2067 -1.5458 1.8747
H 3.0586 1.1936 0.1149
O -2.8722 -0.1177 4.1259
H 2.9373 -0.5759 -3.6501
H -4.0978 1.2697 2.0153
Br 0.8633 2.1364 -2.4994
C -2.2713 -1.0072 1.8052
H -3.1260 2.4219 2.9692
H 3.4653 1.1216 -3.5730
C 3.4800 0.1558 -3.0566
S -0.8734 0.4799 -0.2359
C -3.0938 1.6291 2.2251
H 4.5801 0.8697 -0.7291
N 2.8788 0.2396 -1.7334
H -1.1256 -2.8560 1.4826
H -2.3041 -1.4717 -1.6309
O -3.0683 -2.7644 -0.2779
S -2.1641 0.3257 2.9635
H 3.5344 2.2043 -1.2646
C -1.6438 -0.9853 0.4187
SMILES: CN(C)[C@@]1(Br)O[C@@H]1S[C@@]1(C=O)C[C@H]1S(C)(=O)=O

45
C15H22F3N3OS
O 1.0906 0.1260 -1.3117
H 1.4149 -2.5765 0.6122
F -1.9530 -0.0791 -3.9531
S -0.3176 -3.0429 -0.8776
H 0.3236 2.1363 -0.5217
H 1.5543 1.8881 1.5325
C -1.1003 -1.7214 -1.7847
C 2.1002 -0.1283 0.9233
H -1.3167 2.7395 -0.2328
C -2.6841 0.4586 -2.9667
C -0.4318 2.3008 0.2350
H -2.4666 1.3745 -1.1074
H 1.0353 -0.1035 2.8206
F -3.1148 1.6456 -3.4128
N -0.7375 1.0745 0.9687
H -1.8253 2.1668 2.3462
C -2.8518 -1.0236 -0.2343
H 4.2330 -0.3419 1.0340
H 2.7765 -0.3404 2.9386
H -0.0554 3.0364 0.9466
C -1.5881 -0.5899 -0.8560
H -1.9516 -2.1522 -2.3077
C 2.3391 1.3835 0.9826
H 2.4348 1.8306 -0.0052
C 1.8870 -0.6008 2.3632
C 1.1062 -2.0886 -0.3092
C 3.4247 -0.7418 0.4239
H 3.2753 1.5539 1.5144
N -3.8550 -1.3422 0.2446
H 3.4577 -1.8247 0.5118
C -1.8881 0.6691 -1.6950
H -2.1620 0.4365 2.3958
F -3.7551 -0.3188 -2.8025
H 1.9091 -2.2044 -1.0357
N -1.0466 -1.9142 2.3468
H 1.9759 -0.0524 -1.6404
C 0.9377 -0.5611 -0.0683
H 3.6562 -0.4743 -0.6108
H -0.4109 -1.3162 -2.5178
C -1.9637 1.2750 1.7359
C -0.5529 -0.2440 0.3631
H -0.9569 1.1365 -1.9982
H 1.7406 -1.6756 2.4489
C -0.8402 -1.2075 1.4562
H -2.8465 1.4345 1.1047
SMILES: CN(C)[C@@]1(C#N)[C@@](C#N)(CC(F)(F)F)CSC[C@]1(O)C(C)(C)C

45
C15H27N3
H 3.4395 0.6093 -1.7547
C -2.7000 -0.1158 0.9566
H -3.9056 0.3660 -1.3032
N -1.8495 0.8754 -1.0714
H -1.3080 2.1802 1.2537
C -2.2109 2.2854 -1.0349
H -0.7246 -1.5394 0.9781
H 2.6941 -1.5731 1.0796
H -2.5123 2.5731 -2.0408
N -3.6816 -0.4080 1.4969
H -0.7764 -1.5875 -2.0493
H -1.0361 1.1638 3.2604
H -2.9346 0.4124 -2.7904
H -0.6789 -0.3669 2.5447
N 1.6167 0.0634 -0.9270
C 0.8200 -2.3522 -0.7708
C 1.7626 -1.0343 1.2629
C 1.0405 0.2180 -2.2572
C -1.4656 0.2893 0.2180
C -0.4013 0.6858 2.5144
C 1.0550 0.8094 2.9513
H 1.2832 1.8522 3.1849
H 1.1912 -0.6651 -2.8957
H 0.9269 -3.1692 -0.0579
H -1.3620 2.9011 -0.7525
H 0.2009 1.5499 0.5958
H 1.4583 -2.5472 -1.6309
H 1.1910 -1.6727 1.9409
C -0.6582 -2.0201 -1.0612
C -0.5727 -0.9673 0.0621
C 3.0497 -0.1590 -1.0895
H 2.2114 1.0586 1.1523
C -0.7118 1.2798 1.1276
H -1.3882 -2.8161 -0.9246
H -3.0520 2.4950 -0.3591
C 2.0824 0.3103 1.9334
H 1.1698 0.2544 3.8856
H 3.0442 0.2314 2.4440
H -2.7661 -0.9312 -1.6579
C 1.0031 -0.9641 -0.0735
H -0.0182 0.4449 -2.1831
C -2.9230 0.1394 -1.7357
H 1.5378 1.0583 -2.7414
H 3.2800 -1.1374 -1.5363
H 3.5790 -0.0801 -0.1444
SMILES: CN(C)[C@@]12CCCCC[C@@](C#N)(N(C)C)[C@H]1CC2